Computed bond lengths and angles (isolated molecules, atoms numbered as in the SMILES, hydrogens last)

**FC(F)[C@H]1C[C@@H]1CCC[C@@H]1CNc2ccccc21**

bond	length (Å)
F1-C2	1.364
C2-F3	1.364
C2-C4	1.489
C4-C5	1.503
C5-C6	1.501
C6-C7	1.507
C7-C8	1.527
C8-C9	1.526
C9-C10	1.534
C10-C11	1.543
C11-N12	1.470
N12-C13	1.397
C13:C14	1.389
C14:C15	1.395
C15:C16	1.392
C16:C17	1.397
C17:C18	1.383
C6-C4	1.501
C18-C10	1.509
C18:C13	1.396
C2-H19	1.090
C4-H20	1.082
C5-H21	1.079
C5-H22	1.080
C6-H23	1.081
C7-H24	1.093
C7-H25	1.093
C8-H26	1.091
C8-H27	1.093
C9-H28	1.094
C9-H29	1.093
C10-H30	1.090
C11-H31	1.094
C11-H32	1.090
N12-H33	1.007
C14-H34	1.081
C15-H35	1.081
C16-H36	1.081
C17-H37	1.083

angle	value (degrees)
F1-C2-F3	106.5
F1-C2-C4	110.5
F3-C2-C4	110.9
C2-C4-C5	120.4
C2-C4-C6	120.2
C5-C4-C6	59.9
C4-C5-C6	60.0
C5-C6-C7	121.5
C5-C6-C4	60.1
C7-C6-C4	118.1
C6-C7-C8	112.1
C7-C8-C9	112.9
C8-C9-C10	114.4
C9-C10-C11	114.1

**CNC(=O)OC**

bond	length (Å)
C1-N2	1.445
N2-C3	1.353
C3=O4	1.210
C3-O5	1.351
O5-C6	1.428
C1-H7	1.091
C1-H8	1.086
C1-H9	1.086
N2-H10	1.002
C6-H11	1.087
C6-H12	1.087
C6-H13	1.084

angle	value (degrees)
C1-N2-C3	120.4
N2-C3-O4	125.4
N2-C3-O5	110.4
O4-C3-O5	124.2
C3-O5-C6	113.7

**NCc1ccc(CF)o1**

bond	length (Å)
N1-C2	1.457
C2-C3	1.488
C3:C4	1.357
C4:C5	1.431
C5:C6	1.356
C6-C7	1.473
C7-F8	1.394
C6:O9	1.367
O9:C3	1.359
N1-H10	1.011
N1-H11	1.010
C2-H12	1.092
C2-H13	1.095
C4-H14	1.075
C5-H15	1.076
C7-H16	1.088
C7-H17	1.088

angle	value (degrees)
N1-C2-C3	109.5
C2-C3-C4	133.1
C2-C3-O9	116.3
C4-C3-O9	110.5
C3-C4-C5	106.0
C4-C5-C6	106.5
C5-C6-C7	133.0
C5-C6-O9	110.0
C7-C6-O9	117.0
C6-C7-F8	111.2
C6-O9-C3	107.0

**O=C(O)CO[N+](=O)[O-]**

bond	length (Å)
O1=C2	1.196
C2-O3	1.343
C2-C4	1.512
C4-O5	1.415
O5-N6	1.419
N6=O7	1.192
N6-O8	1.204
O3-H9	0.966
C4-H10	1.087
C4-H11	1.088

angle	value (degrees)
O1-C2-O3	124.8
O1-C2-C4	125.4
O3-C2-C4	109.9
C2-C4-O5	111.7
C4-O5-N6	112.4
O5-N6-O7	112.5
O5-N6-O8	117.1
O7-N6-O8	130.5

**Nc1cccc(NC(=O)[C@H]2CCCCc3ccccc32)c1**

bond	length (Å)
N1-C2	1.395
C2:C3	1.395
C3:C4	1.389
C4:C5	1.386
C5:C6	1.398
C6-N7	1.405
N7-C8	1.363
C8=O9	1.218
C8-C10	1.535
C10-C11	1.536
C11-C12	1.524
C12-C13	1.523
C13-C14	1.532
C14-C15	1.505
C15:C16	1.395
C16:C17	1.391
C17:C18	1.387
C18:C19	1.391
C19:C20	1.396
C6:C21	1.391
C21:C2	1.397
C20-C10	1.511
C20:C15	1.406
N1-H22	1.006
N1-H23	1.006
C3-H24	1.082
C4-H25	1.081
C5-H26	1.082
N7-H27	1.007
C10-H28	1.095
C11-H29	1.090
C11-H30	1.093
C12-H31	1.092
C12-H32	1.092
C13-H33	1.093
C13-H34	1.091
C14-H35	1.090
C14-H36	1.095
C16-H37	1.082
C17-H38	1.081
C18-H39	1.081
C19-H40	1.083
C21-H41	1.078

angle	value (degrees)
N1-C2-C3	120.4
N1-C2-C21	119.4
C3-C2-C21	120.1
C2-C3-C4	119.6
C3-C4-C5	120.9
C4-C5-C6	119.4
C5-C6-N7	116.6
C5-C6-C21	120.5
N7-C6-C21	123.0
C6-N7-C8	129.0
N7-C8-O9	124.3
N7-C8-C10	114.7
O9-C8-C10	121.0
C8-C10-C11	110.7